Calculated conformers (isolated molecules, atoms numbered as in the SMILES, hydrogens last, ±0.1 kcal/mol):

NS(=O)(=O)c1cccc(/C=N\O)c1:

conformer: shape | relative energy (kcal/mol)
- 1: H14-N1-S2-O3 -3°; N1-S2-C5-C6 88°; C8-C9-C10-N11 -4°; C10-N11-O12-H20 -180° | 0.00
- 2: H14-N1-S2-O3 -48°; N1-S2-C5-C6 -99°; C8-C9-C10-N11 174°; C10-N11-O12-H20 180° | 0.11
- 3: H14-N1-S2-O3 -135°; N1-S2-C5-C6 -101°; C8-C9-C10-N11 177°; C10-N11-O12-H20 179° | 0.20

NS(=O)(=O)c1cccc(CCC[C@H]2C[C@@H](CCO)OCN2)c1:

- 1: H23-N1-S2-O3 -18°; N1-S2-C5-C6 25°; C8-C9-C10-C11 -66°; C9-C10-C11-C12 -94°; C10-C11-C12-C13 54°; C12 on C13 equatorial; C16 on C15 equatorial; hydrogen bond N1-H···O18 1.90 Å; hydrogen bond O18-H···O3 2.28 Å | 0.00
- 2: H23-N1-S2-O3 8°; N1-S2-C5-C6 -85°; C8-C9-C10-C11 -120°; C9-C10-C11-C12 63°; C10-C11-C12-C13 -170°; C12 on C13 equatorial; C16 on C15 equatorial; hydrogen bond O18-H···O19 1.98 Å | 6.37
- 3: H23-N1-S2-O3 137°; N1-S2-C5-C6 -83°; C8-C9-C10-C11 99°; C9-C10-C11-C12 -180°; C10-C11-C12-C13 -58°; C12 on C13 equatorial; C16 on C15 equatorial | 6.98
- 4: H23-N1-S2-O3 -129°; N1-S2-C5-C6 -90°; C8-C9-C10-C11 -84°; C9-C10-C11-C12 178°; C10-C11-C12-C13 60°; C12 on C13 equatorial; C16 on C15 equatorial | 7.23
- 5: H23-N1-S2-O3 131°; N1-S2-C5-C6 -89°; C8-C9-C10-C11 108°; C9-C10-C11-C12 -64°; C10-C11-C12-C13 176°; C12 on C13 equatorial; C16 on C15 equatorial | 7.25

NS(=O)(=O)c1cccc(CCO)c1:

- 1: H14-N1-S2-O3 -131°; N1-S2-C5-C6 -91°; C8-C9-C10-C11 -94°; C9-C10-C11-O12 63°; C10-C11-O12-H23 -66° | 0.00
- 2: H14-N1-S2-O3 -131°; N1-S2-C5-C6 87°; C8-C9-C10-C11 -96°; C9-C10-C11-O12 63°; C10-C11-O12-H23 -63° | 0.06
- 3: H14-N1-S2-O3 -3°; N1-S2-C5-C6 -92°; C8-C9-C10-C11 -90°; C9-C10-C11-O12 179°; C10-C11-O12-H23 179° | 0.87
- 4: H14-N1-S2-O3 -6°; N1-S2-C5-C6 -95°; C8-C9-C10-C11 87°; C9-C10-C11-O12 -180°; C10-C11-O12-H23 -179° | 1.05

NS(=O)(=O)c1cccc(/N=N/c2ccn[nH]2)c1:

- 1: H18-N1-S2-O3 -4°; N1-S2-C5-C6 89°; C8-C9-N10-N11 0°; N10-N11-C12-C13 180° | 0.00
- 2: H18-N1-S2-O3 2°; N1-S2-C5-C6 -94°; C8-C9-N10-N11 178°; N10-N11-C12-C13 180° | 0.07
- 3: H18-N1-S2-O3 133°; N1-S2-C5-C6 -89°; C8-C9-N10-N11 -174°; N10-N11-C12-C13 -178° | 0.09
- 4: H18-N1-S2-O3 -2°; N1-S2-C5-C6 94°; C8-C9-N10-N11 -2°; N10-N11-C12-C13 -1° | 1.04

NS(=O)(=O)c1cccc(NC(=O)c2ccoc2)c1:

- 1: H19-N1-S2-O3 -3°; N1-S2-C5-C6 -83°; C8-C9-N10-C11 1°; C9-N10-C11-O12 1°; N10-C11-C13-C14 2° | 0.00
- 2: H19-N1-S2-O3 -3°; N1-S2-C5-C6 85°; C8-C9-N10-C11 -2°; C9-N10-C11-O12 -2°; N10-C11-C13-C14 171° | 0.48
- 3: H19-N1-S2-O3 -131°; N1-S2-C5-C6 -102°; C8-C9-N10-C11 172°; C9-N10-C11-O12 1°; N10-C11-C13-C14 0° | 0.70

NS(=O)(=O)c1cccc(N[C@H](/C=N\O)c2cncnc2Cl)c1:

- 1: H23-N1-S2-O3 -6°; N1-S2-C5-C6 87°; C8-C9-N10-C11 -155°; C9-N10-C11-C12 -180°; N10-C11-C12-N13 162° | 0.00
- 2: H23-N1-S2-O3 -7°; N1-S2-C5-C6 -93°; C8-C9-N10-C11 -169°; C9-N10-C11-C12 -170°; N10-C11-C12-N13 -57°; hydrogen bond N10-H···O14 2.13 Å | 0.89
- 3: H23-N1-S2-O3 5°; N1-S2-C5-C6 -84°; C8-C9-N10-C11 35°; C9-N10-C11-C12 -178°; N10-C11-C12-N13 163° | 1.05
- 4: H23-N1-S2-O3 -131°; N1-S2-C5-C6 86°; C8-C9-N10-C11 31°; C9-N10-C11-C12 -175°; N10-C11-C12-N13 162° | 1.14
- 5: H23-N1-S2-O3 -2°; N1-S2-C5-C6 -99°; C8-C9-N10-C11 -164°; C9-N10-C11-C12 -82°; N10-C11-C12-N13 164° | 1.20